# Calculated reaction energies (isolated molecules, 298.15 K, from a machine-learned potential, ±0.7 kcal/mol)

reaction: type; reaction enthalpy (kcal/mol); Gibbs energy of reaction (kcal/mol)
CCc1ccc2cccc(OC)c2c1 + nitric acid (O[N+](=O)[O-]) ⇌ CCc1ccc2cc([N+](=O)[O-])cc(OC)c2c1 + water (O): nitration of the aromatic ring with nitric acid; -31.9; -30.4
CC#CCOC(C)=O + hydrogen ([H][H]) ⇌ CC=CCOC(C)=O: hydrogenation of the C#C bond to C=C; -41.1; -31.3